Conformers, calculated (isolated molecules, atoms numbered as in the SMILES, hydrogens last, ±0.004 eV)

C=CCc1cccc(CC(C)C)c1

conformer  shape                                                                       ΔE (eV)
1          C1-C2-C3-C4 0°; C2-C3-C4-C5 90°; C7-C8-C9-C10 -73°; C8-C9-C10-C11 -63°      0.000
2          C1-C2-C3-C4 0°; C2-C3-C4-C5 -89°; C7-C8-C9-C10 104°; C8-C9-C10-C11 174°     0.002
3          C1-C2-C3-C4 0°; C2-C3-C4-C5 90°; C7-C8-C9-C10 108°; C8-C9-C10-C11 -63°      0.006
4          C1-C2-C3-C4 121°; C2-C3-C4-C5 -59°; C7-C8-C9-C10 103°; C8-C9-C10-C11 173°   0.011
5          C1-C2-C3-C4 120°; C2-C3-C4-C5 99°; C7-C8-C9-C10 -105°; C8-C9-C10-C11 -174°  0.013

C=CCc1cccc(CC(N)=O)c1

conformer  shape                                                                                          ΔE (eV)
1          C1-C2-C3-C4 0°; C2-C3-C4-C5 89°; C7-C8-C9-C10 89°; C8-C9-C10-N11 -9°; C9-C10-N11-H24 179°      0.000
2          C1-C2-C3-C4 0°; C2-C3-C4-C5 -89°; C7-C8-C9-C10 -89°; C8-C9-C10-N11 -6°; C9-C10-N11-H24 5°      0.000
3          C1-C2-C3-C4 -118°; C2-C3-C4-C5 -108°; C7-C8-C9-C10 90°; C8-C9-C10-N11 19°; C9-C10-N11-H24 -8°  0.003
4          C1-C2-C3-C4 118°; C2-C3-C4-C5 103°; C7-C8-C9-C10 -88°; C8-C9-C10-N11 -13°; C9-C10-N11-H24 4°   0.004
5          C1-C2-C3-C4 119°; C2-C3-C4-C5 -54°; C7-C8-C9-C10 -90°; C8-C9-C10-N11 4°; C9-C10-N11-H24 1°     0.005